Bond dissociation enthalpies, computed (gas phase, 298.15 K, ±0.02 eV):

CC(C)(C)C1C=C1

bond: radicals formed | bond dissociation enthalpy (eV)
C-H: CC(C)(C)C1[C]=C1 + hydrogen atom, [H] | 4.667
C-H: [CH2]C(C)(C)C1C=C1 + hydrogen atom, [H] | 4.435
C-H: CC(C)(C)[C]1C=C1 + hydrogen atom, [H] | 4.304
C-C: tert-butyl radical, C[C](C)C + [CH]1C=C1 | 3.810
C-C: methyl radical, [CH3] + C[C](C)C1C=C1 | 3.669

NC(=O)C1OC1CF

N-H: [NH]C(=O)C1OC1CF + hydrogen atom, [H] | 4.973
C-F: [CH2]C1OC1C(N)=O + fluorine atom, [F] | 4.659
C-H: NC(=O)C1O[C]1CF + hydrogen atom, [H] | 4.484
C-N: amino radical, [NH2] + O=[C]C1OC1CF | 4.447
C-H: NC(=O)[C]1OC1CF + hydrogen atom, [H] | 4.403
C-H: NC(=O)C1OC1[CH]F + hydrogen atom, [H] | 4.243
C-C: NC(=O)C1[CH]O1 + [CH2]F | 4.184
C-C: N[C]=O + FCC1[CH]O1 | 4.011

CC(=O)C1(NC(=O)c2ccccc2)OC1C(=O)CN(C)CB(O)O

B-O: CC(=O)C1(NC(=O)c2ccccc2)OC1C(=O)CN(C)C[B]O + hydroxyl radical, [OH] | 6.557
C-H: CC(=O)C1(NC(=O)c2c[c]ccc2)OC1C(=O)CN(C)CB(O)O + hydrogen atom, [H] | 4.903
C-H: CC(=O)C1(NC(=O)c2cc[c]cc2)OC1C(=O)CN(C)CB(O)O + hydrogen atom, [H] | 4.897
C-H: CC(=O)C1(NC(=O)c2[c]cccc2)OC1C(=O)CN(C)CB(O)O + hydrogen atom, [H] | 4.829
N-H: CC(=O)C1([N]C(=O)c2ccccc2)OC1C(=O)CN(C)CB(O)O + hydrogen atom, [H] | 4.701
C-C: CC(=O)C1(N[C]=O)OC1C(=O)CN(C)CB(O)O + phenyl radical, [c]1ccccc1 | 4.523
O-H: CC(=O)C1(NC(=O)c2ccccc2)OC1C(=O)CN(C)CB([O])O + hydrogen atom, [H] | 4.400
C-N: CC(=O)[C]1OC1C(=O)CN(C)CB(O)O + [NH]C(=O)c1ccccc1 | 4.202
C-B: [CH2]N(C)CC(=O)C1OC1(NC(=O)c1ccccc1)C(C)=O + O[B]O | 4.189
C-H: [CH2]N(CB(O)O)CC(=O)C1OC1(NC(=O)c1ccccc1)C(C)=O + hydrogen atom, [H] | 4.185
C-H: CC(=O)C1(NC(=O)c2ccccc2)O[C]1C(=O)CN(C)CB(O)O + hydrogen atom, [H] | 4.164
C-H: [CH2]C(=O)C1(NC(=O)c2ccccc2)OC1C(=O)CN(C)CB(O)O + hydrogen atom, [H] | 4.162
C-N: CC(=O)C1([NH])OC1C(=O)CN(C)CB(O)O + O=[C]c1ccccc1 | 4.062
C-C: methyl radical, [CH3] + CN(CB(O)O)CC(=O)C1OC1([C]=O)NC(=O)c1ccccc1 | 3.842
C-H: CC(=O)C1(NC(=O)c2ccccc2)OC1C(=O)CN(C)[CH]B(O)O + hydrogen atom, [H] | 3.841
C-C: acetyl radical, C[C]=O + CN(CB(O)O)CC(=O)C1O[C]1NC(=O)c1ccccc1 | 3.733
C-C: CC(=O)C1(NC(=O)c2ccccc2)[CH]O1 + CN(C[C]=O)CB(O)O | 3.716
C-C: CC(=O)C1(NC(=O)c2ccccc2)OC1[C]=O + [CH2]N(C)CB(O)O | 3.419
C-N: CC(=O)C1(NC(=O)c2ccccc2)OC1C(=O)C[N]CB(O)O + methyl radical, [CH3] | 3.376
C-N: C[N]CC(=O)C1OC1(NC(=O)c1ccccc1)C(C)=O + [CH2]B(O)O | 3.317
C-H: CC(=O)C1(NC(=O)c2ccccc2)OC1C(=O)[CH]N(C)CB(O)O + hydrogen atom, [H] | 3.175
C-N: [CH2]C(=O)C1OC1(NC(=O)c1ccccc1)C(C)=O + C[N]CB(O)O | 3.073

C[N+]([O-])=Cc1ccc(N)cc1

C-C: [CH]=[N+](C)[O-] + Nc1cc[c]cc1 | 5.423
C-H: C[N+]([O-])=Cc1c[c]c(N)cc1 + hydrogen atom, [H] | 4.902
C-H: C[N+]([O-])=Cc1[c]cc(N)cc1 + hydrogen atom, [H] | 4.876
C-H: C[N+]([O-])=[C]c1ccc(N)cc1 + hydrogen atom, [H] | 4.865
C-N: C[N+]([O-])=Cc1cc[c]cc1 + amino radical, [NH2] | 4.554
C-H: [CH2][N+]([O-])=Cc1ccc(N)cc1 + hydrogen atom, [H] | 3.985
N-H: C[N+]([O-])=Cc1ccc([NH])cc1 + hydrogen atom, [H] | 3.811

c1ccc(Cc2ccn[nH]2)cc1

C-H: [c]1cn[nH]c1Cc1ccccc1 + hydrogen atom, [H] | 5.220
C-H: [c]1cc(Cc2ccccc2)[nH]n1 + hydrogen atom, [H] | 5.071
C-H: [c]1ccc(Cc2ccn[nH]2)cc1 + hydrogen atom, [H] | 4.903
C-H: [c]1ccccc1Cc1ccn[nH]1 + hydrogen atom, [H] | 4.892
C-H: [c]1cccc(Cc2ccn[nH]2)c1 + hydrogen atom, [H] | 4.890
N-H: C1=N[N]C(Cc2ccccc2)=C1 + hydrogen atom, [H] | 4.597
C-C: benzyl radical, [CH2]c1ccccc1 + [c]1ccn[nH]1 | 4.283
C-C: phenyl radical, [c]1ccccc1 + [CH2]c1ccn[nH]1 | 3.936
C-H: [CH](c1ccccc1)c1ccn[nH]1 + hydrogen atom, [H] | 3.559

OB(O)c1ccc(S)cc1

B-O: hydroxyl radical, [OH] + O[B]c1ccc(S)cc1 | 6.425
C-B: O[B]O + Sc1cc[c]cc1 | 5.141
O-H: [O]B(O)c1ccc(S)cc1 + hydrogen atom, [H] | 4.992
C-H: OB(O)c1c[c]c(S)cc1 + hydrogen atom, [H] | 4.882
C-H: OB(O)c1[c]cc(S)cc1 + hydrogen atom, [H] | 4.782
C-S: OB(O)c1cc[c]cc1 + sulfanyl radical, [SH] | 3.815
S-H: OB(O)c1ccc([S])cc1 + hydrogen atom, [H] | 3.519

CC(=O)Nc1ccc(-c2ccccc2)nn1

C-C: CC(=O)Nc1cc[c]nn1 + phenyl radical, [c]1ccccc1 | 5.053
C-H: CC(=O)Nc1ccc(-c2cc[c]cc2)nn1 + hydrogen atom, [H] | 4.895
C-H: CC(=O)Nc1[c]cc(-c2ccccc2)nn1 + hydrogen atom, [H] | 4.889
C-H: CC(=O)Nc1ccc(-c2c[c]ccc2)nn1 + hydrogen atom, [H] | 4.885
C-N: CC([NH])=O + [c]1ccc(-c2ccccc2)nn1 | 4.878
C-H: CC(=O)Nc1ccc(-c2[c]cccc2)nn1 + hydrogen atom, [H] | 4.834
C-H: CC(=O)Nc1c[c]c(-c2ccccc2)nn1 + hydrogen atom, [H] | 4.793
N-H: CC(=O)[N]c1ccc(-c2ccccc2)nn1 + hydrogen atom, [H] | 4.442
C-H: [CH2]C(=O)Nc1ccc(-c2ccccc2)nn1 + hydrogen atom, [H] | 4.246
C-C: methyl radical, [CH3] + O=[C]Nc1ccc(-c2ccccc2)nn1 | 3.873
C-N: acetyl radical, C[C]=O + [NH]c1ccc(-c2ccccc2)nn1 | 3.772

CN(C)C=CC(=O)CP(C)C

C-H: CN(C)C=[C]C(=O)CP(C)C + hydrogen atom, [H] | 4.878
C-H: CN(C)[C]=CC(=O)CP(C)C + hydrogen atom, [H] | 4.597
C-C: [CH]=CN(C)C + CP(C)C[C]=O | 4.434
C-N: C[N]C + [CH]=CC(=O)CP(C)C | 4.393
C-H: [CH2]P(C)CC(=O)C=CN(C)C + hydrogen atom, [H] | 4.207
C-H: [CH2]N(C)C=CC(=O)CP(C)C + hydrogen atom, [H] | 3.937
C-H: CN(C)C=CC(=O)[CH]P(C)C + hydrogen atom, [H] | 3.881
C-C: CN(C)C=C[C]=O + [CH2]P(C)C | 3.402
C-P: C[P]CC(=O)C=CN(C)C + methyl radical, [CH3] | 3.189
C-N: methyl radical, [CH3] + C[N]C=CC(=O)CP(C)C | 3.092
C-P: [CH2]C(=O)C=CN(C)C + C[P]C | 2.989